Electron affinities of radicals, calculated (isolated molecules, 298.15 K, machine-learned potential, ±0.5 kcal/mol)

| radical | anion | electron affinity (kcal/mol) |
| --- | --- | --- |
| O=C(O)[CH]NC(=O)NCc1ccccc1 | O=C(O)[CH-]NC(=O)NCc1ccccc1 | 44.7 |
| O=C(O)[CH]NC(=O)NOC(F)(F)F | O=C(O)[CH-]NC(=O)NOC(F)(F)F | 46.8 |
| O=C(O)[CH]NC(=O)Nc1ccco1 | O=C(O)[CH-]NC(=O)Nc1ccco1 | 48.5 |
| O=C(O)[CH]NC(=O)NCF | O=C(O)[CH-]NC(=O)NCF | 48.5 |
| O=C(O)[CH]NC(=O)NB(O)O | O=C(O)[CH-]NC(=O)NB(O)O | 50.5 |
| O=C(O)[CH]NC(=O)NC(F)F | O=C(O)[CH-]NC(=O)NC(F)F | 52.7 |
| O=C(O)[CH]NC(=O)Nc1ccc(C(F)(F)F)cc1 | O=C(O)[CH-]NC(=O)Nc1ccc(C(F)(F)F)cc1 | 56.4 |
| O=C([N]c1ccco1)Nc1cccs1 | O=C([N-]c1ccco1)Nc1cccs1 | 59.1 |
| O=C([N]c1cccs1)Nc1ccco1 | O=C([N-]c1cccs1)Nc1ccco1 | 59.7 |
| O=C([N]c1ccco1)Nc1ccco1 | O=C([N-]c1ccco1)Nc1ccco1 | 61.6 |
| O=C(O)CNC(=O)[N]c1ccco1 | O=C(O)CNC(=O)[N-]c1ccco1 | 67.3 |
| C#CCNC(=S)[N]C | C#CCNC(=S)[N-]C | 67.9 |
| C#CC[N]C(=S)NC | C#CC[N-]C(=S)NC | 70.1 |
| O=CNC(=O)[N]C1CCC1 | O=CNC(=O)[N-]C1CCC1 | 76.0 |
| O=C(O)C[N]C(=O)NCc1ccccc1 | O=C(O)C[N-]C(=O)NCc1ccccc1 | 79.3 |
| O=C(O)CNC(=O)[N]Cc1ccccc1 | O=C(O)CNC(=O)[N-]Cc1ccccc1 | 79.8 |
| O=C(O)C[N]C(=O)Nc1ccco1 | O=C(O)C[N-]C(=O)Nc1ccco1 | 82.4 |
| O=C(O)CNC(=O)[N]OC(F)(F)F | O=C(O)CNC(=O)[N-]OC(F)(F)F | 83.0 |
| O=C(O)CNC(=O)[N]c1ccc(C(F)(F)F)cc1 | O=C(O)CNC(=O)[N-]c1ccc(C(F)(F)F)cc1 | 83.5 |
| O=C(O)CNC(=O)[N]CF | O=C(O)CNC(=O)[N-]CF | 83.8 |
| O=C(O)C[N]C(=O)NCF | O=C(O)C[N-]C(=O)NCF | 84.9 |
| O=C[N]C(=O)NC1CCC1 | O=C[N-]C(=O)NC1CCC1 | 84.9 |
| [C]#CCNC(=S)NC | [C-]#CCNC(=S)NC | 87.7 |
| O=C(O)C[N]C(=O)Nc1ccc(C(F)(F)F)cc1 | O=C(O)C[N-]C(=O)Nc1ccc(C(F)(F)F)cc1 | 89.6 |
| O=C(O)C[N]C(=O)NB(O)O | O=C(O)C[N-]C(=O)NB(O)O | 89.9 |
| O=C(O)C[N]C(=O)NC(F)F | O=C(O)C[N-]C(=O)NC(F)F | 90.0 |
| O=C(O)NC(=O)[N]CCO | O=C(O)NC(=O)[N-]CCO | 91.5 |
| [O]C(=O)CNC(=O)NCc1ccccc1 | O=C([O-])CNC(=O)NCc1ccccc1 | 92.3 |
| O=C(O)[N]C(=O)NCCO | O=C(O)[N-]C(=O)NCCO | 92.4 |
| O=C(O)C[N]C(=O)NOC(F)(F)F | O=C(O)C[N-]C(=O)NOC(F)(F)F | 92.9 |
| O=C(O)CNC(=O)[N]B(O)O | O=C(O)CNC(=O)[N-]B(O)O | 94.0 |
| O=C(O)CNC(=O)[N]C(F)F | O=C(O)CNC(=O)[N-]C(F)F | 97.0 |
| [O]C(=O)CNC(=O)NOC(F)(F)F | O=C([O-])CNC(=O)NOC(F)(F)F | 98.0 |
| [O]C(=O)CNC(=O)NCF | O=C([O-])CNC(=O)NCF | 98.3 |
| [O]C(=O)CNC(=O)Nc1ccco1 | O=C([O-])CNC(=O)Nc1ccco1 | 99.2 |
| [O]C(=O)CNC(=O)NC(F)F | O=C([O-])CNC(=O)NC(F)F | 99.3 |
| [O]C(=O)CNC(=O)NB(O)O | O=C([O-])CNC(=O)NB(O)O | 102.9 |
| [O]C(=O)NC(=O)NCCO | O=C([O-])NC(=O)NCCO | 105.1 |
| [O]C(=O)CNC(=O)Nc1ccc(C(F)(F)F)cc1 | O=C([O-])CNC(=O)Nc1ccc(C(F)(F)F)cc1 | 105.8 |
| [O]B(O)NC(=O)NCC(=O)O | O=C(O)CNC(=O)NB([O-])O | 106.5 |